## Calculated enthalpies of homolysis (isolated molecules, 298.15 K, machine-learned potential, ±2 kJ/mol)

### C1CC2NCSC2C1

bond	radicals formed	enthalpy of homolysis (kJ/mol)
C-H	[CH]1NC2CCCC2S1 + hydrogen atom, [H]	368.9
C-H	C1C[C]2SCNC2C1 + hydrogen atom, [H]	377.2
C-H	C1C[C]2NCSC2C1 + hydrogen atom, [H]	380.9
N-H	C1CC2[N]CSC2C1 + hydrogen atom, [H]	384.5
C-H	[CH]1CCC2SCNC12 + hydrogen atom, [H]	393.7
C-H	[CH]1CCC2NCSC12 + hydrogen atom, [H]	394.8
C-H	[CH]1CC2NCSC2C1 + hydrogen atom, [H]	397.7

### CC(C)COC(=O)NCN

bond	radicals formed	enthalpy of homolysis (kJ/mol)
C-N	[CH2]NC(=O)OCC(C)C + amino radical, [NH2]	349.3
C-C	isopropyl radical, C[CH]C + [CH2]OC(=O)NCN	369.6
C-C	methyl radical, [CH3] + C[CH]COC(=O)NCN	373.7
C-O	[CH2]C(C)C + NCNC([O])=O	379.5
C-N	CC(C)COC([NH])=O + [CH2]N	387.8
C-H	CC(C)COC(=O)N[CH]N + hydrogen atom, [H]	394.9
C-H	C[C](C)COC(=O)NCN + hydrogen atom, [H]	406.8
C-H	CC(C)[CH]OC(=O)NCN + hydrogen atom, [H]	412.1
C-O	CC(C)C[O] + NCN[C]=O	416.4
C-H	[CH2]C(C)COC(=O)NCN + hydrogen atom, [H]	426.0
C-N	CC(C)CO[C]=O + [NH]CN	426.2
N-H	CC(C)COC(=O)NC[NH] + hydrogen atom, [H]	428.5
N-H	CC(C)COC(=O)[N]CN + hydrogen atom, [H]	455.4

### CC(=O)OCC=NCN(C)C

bond	radicals formed	enthalpy of homolysis (kJ/mol)
C-N	[CH2]N=CCOC(C)=O + C[N]C	294.5
C-N	CC(=O)OCC=[N] + [CH2]N(C)C	294.5
C-O	CC([O])=O + [CH2]C=NCN(C)C	321.8
C-H	CC(=O)OCC=N[CH]N(C)C + hydrogen atom, [H]	325.8
C-N	C[N]CN=CCOC(C)=O + methyl radical, [CH3]	340.0
C-H	CC(=O)O[CH]C=NCN(C)C + hydrogen atom, [H]	366.4
C-C	[CH2]OC(C)=O + [CH]=NCN(C)C	369.8
C-H	[CH2]N(C)CN=CCOC(C)=O + hydrogen atom, [H]	392.2
C-C	methyl radical, [CH3] + CN(C)CN=CCO[C]=O	400.4
C-H	CC(=O)OC[C]=NCN(C)C + hydrogen atom, [H]	402.1
C-O	acetyl radical, C[C]=O + CN(C)CN=CC[O]	419.9
C-H	[CH2]C(=O)OCC=NCN(C)C + hydrogen atom, [H]	428.7

### CC(C)CS(=O)(=O)NCCN

bond	radicals formed	enthalpy of homolysis (kJ/mol)
C-S	[CH2]C(C)C + NCCN[S](=O)=O	309.3
N-S	CC(C)C[S](=O)=O + [NH]CCN	312.3
C-C	[CH2]NS(=O)(=O)CC(C)C + [CH2]N	334.8
C-C	methyl radical, [CH3] + C[CH]CS(=O)(=O)NCCN	361.9
C-N	[CH2]CNS(=O)(=O)CC(C)C + amino radical, [NH2]	370.5
C-C	isopropyl radical, C[CH]C + [CH2]S(=O)(=O)NCCN	377.4
C-N	CC(C)CS([NH])(=O)=O + [CH2]CN	380.5
C-H	CC(C)CS(=O)(=O)NC[CH]N + hydrogen atom, [H]	382.1
C-H	C[C](C)CS(=O)(=O)NCCN + hydrogen atom, [H]	396.3
C-H	CC(C)CS(=O)(=O)N[CH]CN + hydrogen atom, [H]	397.0
C-H	CC(C)[CH]S(=O)(=O)NCCN + hydrogen atom, [H]	418.4
N-H	CC(C)CS(=O)(=O)NCC[NH] + hydrogen atom, [H]	421.6
C-H	[CH2]C(C)CS(=O)(=O)NCCN + hydrogen atom, [H]	426.9
N-H	CC(C)CS(=O)(=O)[N]CCN + hydrogen atom, [H]	428.0

### N#Cc1ccnc(CO)n1

bond	radicals formed	enthalpy of homolysis (kJ/mol)
C-H	N#Cc1ccnc([CH]O)n1 + hydrogen atom, [H]	330.7
C-O	[CH2]c1nccc(C#N)n1 + hydroxyl radical, [OH]	355.2
C-C	N#Cc1ccn[c]n1 + [CH2]O	421.1
C-H	N#Cc1c[c]nc(CO)n1 + hydrogen atom, [H]	450.6
O-H	N#Cc1ccnc(C[O])n1 + hydrogen atom, [H]	456.9
C-H	N#Cc1[c]cnc(CO)n1 + hydrogen atom, [H]	487.8
C-C	[C]#N + OCc1n[c]ccn1	514.5

### c1nc2c(CCC34CCCCC3OCCC4)nncc2[nH]1

bond	radicals formed	enthalpy of homolysis (kJ/mol)
C-C	[CH2]c1nncc2[nH]cnc12 + [CH2]C12CCCCC1OCCC2	325.9
C-H	[CH](CC12CCCCC1OCCC2)c1nncc2[nH]cnc12 + hydrogen atom, [H]	363.9
C-C	[CH2]Cc1nncc2[nH]cnc12 + C1CCC2OCCC[C]2C1	364.7
C-H	c1nc2c(CCC34CCCC[C]3OCCC4)nncc2[nH]1 + hydrogen atom, [H]	396.5
C-H	[CH]1CCC2(CCc3nncc4[nH]cnc34)CCCCC2O1 + hydrogen atom, [H]	400.3
C-H	[CH](Cc1nncc2[nH]cnc12)C12CCCCC1OCCC2 + hydrogen atom, [H]	409.1
C-H	[CH]1CCCC2OCCCC12CCc1nncc2[nH]cnc12 + hydrogen atom, [H]	410.6
C-H	[CH]1CCC2(CCc3nncc4[nH]cnc34)CCCOC2C1 + hydrogen atom, [H]	411.3
C-H	[CH]1CCC2OCCCC2(CCc2nncc3[nH]cnc23)C1 + hydrogen atom, [H]	411.4
C-H	[CH]1CCOC2CCCCC12CCc1nncc2[nH]cnc12 + hydrogen atom, [H]	413.6
C-H	[CH]1CCCC2(CCc3nncc4[nH]cnc34)CCCOC12 + hydrogen atom, [H]	415.7
C-H	[CH]1COC2CCCCC2(CCc2nncc3[nH]cnc23)C1 + hydrogen atom, [H]	418.2
C-C	[c]1nncc2[nH]cnc12 + [CH2]CC12CCCCC1OCCC2	431.5
N-H	C1=Nc2c(cnnc2CCC23CCCCC2OCCC3)[N]1 + hydrogen atom, [H]	432.9
C-H	[c]1nnc(CCC23CCCCC2OCCC3)c2nc[nH]c12 + hydrogen atom, [H]	448.2
C-H	[c]1nc2c(CCC34CCCCC3OCCC4)nncc2[nH]1 + hydrogen atom, [H]	486.8

### CC(C)CC(C=O)C(=O)O

bond	radicals formed	enthalpy of homolysis (kJ/mol)
C-C	CC(C)C[CH]C(=O)O + formyl radical, [CH]=O	309.4
C-C	CC(C)C[CH]C=O + O=[C]O	334.3
C-C	[CH2]C(C)C + O=C[CH]C(=O)O	335.0
C-H	CC(C)C[C](C=O)C(=O)O + hydrogen atom, [H]	358.1
C-C	methyl radical, [CH3] + C[CH]CC(C=O)C(=O)O	369.9
C-C	isopropyl radical, C[CH]C + [CH2]C(C=O)C(=O)O	371.1
C-H	CC(C)CC([C]=O)C(=O)O + hydrogen atom, [H]	375.1
C-H	C[C](C)CC(C=O)C(=O)O + hydrogen atom, [H]	406.3
C-H	CC(C)[CH]C(C=O)C(=O)O + hydrogen atom, [H]	415.2
C-H	[CH2]C(C)CC(C=O)C(=O)O + hydrogen atom, [H]	426.8
C-O	CC(C)CC([C]=O)C=O + hydroxyl radical, [OH]	457.2
O-H	CC(C)CC(C=O)C([O])=O + hydrogen atom, [H]	464.2

### CN(C=O)Cc1ccc(Cl)cc1

bond	radicals formed	enthalpy of homolysis (kJ/mol)
C-N	C[N]C=O + [CH2]c1ccc(Cl)cc1	340.5
C-H	CN([CH]c1ccc(Cl)cc1)C=O + hydrogen atom, [H]	360.8
C-N	methyl radical, [CH3] + O=C[N]Cc1ccc(Cl)cc1	392.2
C-H	[CH2]N(C=O)Cc1ccc(Cl)cc1 + hydrogen atom, [H]	394.0
C-H	CN([C]=O)Cc1ccc(Cl)cc1 + hydrogen atom, [H]	395.7
C-N	C[N]Cc1ccc(Cl)cc1 + formyl radical, [CH]=O	395.7
C-C	[CH2]N(C)C=O + Clc1cc[c]cc1	405.2
C-Cl	CN(C=O)Cc1cc[c]cc1 + chlorine atom, [Cl]	405.8
C-H	CN(C=O)Cc1[c]cc(Cl)cc1 + hydrogen atom, [H]	471.7
C-H	CN(C=O)Cc1c[c]c(Cl)cc1 + hydrogen atom, [H]	478.6